## Calculated bond dissociation enthalpies (isolated molecules, 298.15 K, some bonds left out, ±2 kJ/mol)

### COC(=O)C1CC(C(N)=O)CO1

bond: radicals formed | bond dissociation enthalpy (kJ/mol)
C-O: methyl radical, [CH3] + NC(=O)C1COC(C([O])=O)C1 | 375
C-O: methoxy radical, C[O] + NC(=O)C1COC([C]=O)C1 | 423
C-C: CO[C]=O + NC(=O)C1C[CH]OC1 | 368
C-C: COC(=O)C1C[CH]CO1 + N[C]=O | 363
C-N: COC(=O)C1CC([C]=O)CO1 + amino radical, [NH2] | 422
C-H: [CH2]OC(=O)C1CC(C(N)=O)CO1 + hydrogen atom, [H] | 418
C-H: COC(=O)[C]1CC(C(N)=O)CO1 + hydrogen atom, [H] | 365
C-H: COC(=O)C1[CH]C(C(N)=O)CO1 + hydrogen atom, [H] | 410
C-H: COC(=O)C1C[C](C(N)=O)CO1 + hydrogen atom, [H] | 394
N-H: COC(=O)C1CC(C([NH])=O)CO1 + hydrogen atom, [H] | 478
C-H: COC(=O)C1CC(C(N)=O)[CH]O1 + hydrogen atom, [H] | 404

### OOCC=Cc1ccccc1

O-O: hydroxyl radical, [OH] + [O]CC=Cc1ccccc1 | 188
C-O: [O]O + [CH2]C=Cc1ccccc1 | 213
C-C: [CH]=CCOO + phenyl radical, [c]1ccccc1 | 490
O-H: [O]OCC=Cc1ccccc1 + hydrogen atom, [H] | 361
C-H: OOC[C]=Cc1ccccc1 + hydrogen atom, [H] | 458
C-H: OOCC=[C]c1ccccc1 + hydrogen atom, [H] | 436
C-H: OOCC=Cc1[c]cccc1 + hydrogen atom, [H] | 469
C-H: OOCC=Cc1c[c]ccc1 + hydrogen atom, [H] | 471
C-H: OOCC=Cc1cc[c]cc1 + hydrogen atom, [H] | 473

### COC(=O)CNS(=O)(=O)c1cccc(CO)c1

C-O: methoxy radical, C[O] + O=[C]CNS(=O)(=O)c1cccc(CO)c1 | 429
C-C: CO[C]=O + [CH2]NS(=O)(=O)c1cccc(CO)c1 | 379
C-N: [CH2]C(=O)OC + [NH]S(=O)(=O)c1cccc(CO)c1 | 364
N-S: COC(=O)C[NH] + O=[S](=O)c1cccc(CO)c1 | 317
C-S: COC(=O)CN[S](=O)=O + OCc1c[c]ccc1 | 363
C-C: COC(=O)CNS(=O)(=O)c1c[c]ccc1 + [CH2]O | 421
C-O: [CH2]c1cccc(S(=O)(=O)NCC(=O)OC)c1 + hydroxyl radical, [OH] | 345
C-H: [CH2]OC(=O)CNS(=O)(=O)c1cccc(CO)c1 + hydrogen atom, [H] | 420
C-H: COC(=O)[CH]NS(=O)(=O)c1cccc(CO)c1 + hydrogen atom, [H] | 365
N-H: COC(=O)C[N]S(=O)(=O)c1cccc(CO)c1 + hydrogen atom, [H] | 449
C-H: COC(=O)CNS(=O)(=O)c1[c]ccc(CO)c1 + hydrogen atom, [H] | 482
C-H: COC(=O)CNS(=O)(=O)c1c[c]cc(CO)c1 + hydrogen atom, [H] | 473
C-H: COC(=O)CNS(=O)(=O)c1cc[c]c(CO)c1 + hydrogen atom, [H] | 472
C-H: COC(=O)CNS(=O)(=O)c1cccc([CH]O)c1 + hydrogen atom, [H] | 360
O-H: COC(=O)CNS(=O)(=O)c1cccc(C[O])c1 + hydrogen atom, [H] | 441
C-H: COC(=O)CNS(=O)(=O)c1[c]c(CO)ccc1 + hydrogen atom, [H] | 479

### CC(CC=NO)c1c[nH]cn1

C-C: methyl radical, [CH3] + ON=CC[CH]c1c[nH]cn1 | 330
C-C: C[CH]c1c[nH]cn1 + [CH2]C=NO | 270
C-C: [CH2]C(C)c1c[nH]cn1 + [CH]=NO | 411
N-O: CC(CC=[N])c1c[nH]cn1 + hydroxyl radical, [OH] | 256
C-C: C[CH]CC=NO + [c]1c[nH]cn1 | 457
C-H: [CH2]C(CC=NO)c1c[nH]cn1 + hydrogen atom, [H] | 427
C-H: C[C](CC=NO)c1c[nH]cn1 + hydrogen atom, [H] | 365
C-H: CC([CH]C=NO)c1c[nH]cn1 + hydrogen atom, [H] | 360
C-H: CC(C[C]=NO)c1c[nH]cn1 + hydrogen atom, [H] | 436
O-H: CC(CC=N[O])c1c[nH]cn1 + hydrogen atom, [H] | 350
C-H: CC(CC=NO)c1[c][nH]cn1 + hydrogen atom, [H] | 504
N-H: CC(CC=NO)C1=C[N]C=N1 + hydrogen atom, [H] | 394
C-H: CC(CC=NO)c1c[nH][c]n1 + hydrogen atom, [H] | 489

### CN(C)c1cccc(C(=O)O)n1

C-N: methyl radical, [CH3] + C[N]c1cccc(C(=O)O)n1 | 315
C-N: C[N]C + O=C(O)c1ccc[c]n1 | 412
C-C: CN(C)c1ccc[c]n1 + O=[C]O | 429
C-O: CN(C)c1cccc([C]=O)n1 + hydroxyl radical, [OH] | 471
C-H: [CH2]N(C)c1cccc(C(=O)O)n1 + hydrogen atom, [H] | 381
C-H: CN(C)c1[c]ccc(C(=O)O)n1 + hydrogen atom, [H] | 469
C-H: CN(C)c1c[c]cc(C(=O)O)n1 + hydrogen atom, [H] | 470
C-H: CN(C)c1cc[c]c(C(=O)O)n1 + hydrogen atom, [H] | 489
O-H: CN(C)c1cccc(C([O])=O)n1 + hydrogen atom, [H] | 468

### CC(C)C(=O)CC1CC1

C-C: methyl radical, [CH3] + C[CH]C(=O)CC1CC1 | 333
C-C: isopropyl radical, C[CH]C + O=[C]CC1CC1 | 339
C-C: CC(C)[C]=O + [CH2]C1CC1 | 333
C-C: [CH2]C(=O)C(C)C + [CH]1CC1 | 385
C-H: [CH2]C(C)C(=O)CC1CC1 + hydrogen atom, [H] | 425
C-H: C[C](C)C(=O)CC1CC1 + hydrogen atom, [H] | 368
C-H: CC(C)C(=O)[CH]C1CC1 + hydrogen atom, [H] | 365
C-H: CC(C)C(=O)C[C]1CC1 + hydrogen atom, [H] | 442
C-H: CC(C)C(=O)CC1[CH]C1 + hydrogen atom, [H] | 455